## Tautomers (computed, isolated molecules, 298.15 K, ±1.7 kJ/mol)

tautomer A	tautomer B	ΔH (A to B) (kJ/mol)	ΔG (A to B) (kJ/mol)
C=CCCC=NCC=C	C=CCC=CNCC=C	14	14